**Conformers, computed (isolated molecules, atoms numbered as in the SMILES, hydrogens last, ±0.1 kcal/mol)**

CP(C)CNC(=O)CN:

conformer	shape	relative energy (kcal/mol)
1	C1-P2-C4-N5 -51°; P2-C4-N5-C6 -98°; C4-N5-C6-O7 -3°; N5-C6-C8-N9 12°; C6-C8-N9-H21 -154°; hydrogen bond N5-H···N9 2.16 Å	0.00
2	C1-P2-C4-N5 -175°; P2-C4-N5-C6 104°; C4-N5-C6-O7 1°; N5-C6-C8-N9 15°; C6-C8-N9-H21 86°; hydrogen bond N5-H···N9 2.16 Å	0.62
3	C1-P2-C4-N5 -174°; P2-C4-N5-C6 104°; C4-N5-C6-O7 3°; N5-C6-C8-N9 -12°; C6-C8-N9-H21 155°	0.63
4	C1-P2-C4-N5 -175°; P2-C4-N5-C6 103°; C4-N5-C6-O7 7°; N5-C6-C8-N9 -162°; C6-C8-N9-H21 68°	2.54

CS(=O)(=O)[C@H](N)C(=O)NCBr:

conformer	shape	relative energy (kcal/mol)
1	C1-S2-C5-N6 63°; S2-C5-N6-H16 87°; S2-C5-C7-O8 132°; C5-C7-N9-C10 172°; C7-N9-C10-Br11 -83°; hydrogen bond N9-H···O4 1.96 Å	0.00
2	C1-S2-C5-N6 -177°; S2-C5-N6-H16 -47°; S2-C5-C7-O8 -51°; C5-C7-N9-C10 174°; C7-N9-C10-Br11 -88°	1.10
3	C1-S2-C5-N6 -165°; S2-C5-N6-H16 160°; S2-C5-C7-O8 -80°; C5-C7-N9-C10 179°; C7-N9-C10-Br11 -96°	3.22

CS(=O)(=O)[C@H](N)C(=O)NCC(=O)O:

conformer	shape	relative energy (kcal/mol)
1	C1-S2-C5-N6 62°; S2-C5-N6-H18 -147°; S2-C5-C7-O8 133°; C5-C7-N9-C10 173°; C7-N9-C10-C11 -73°; hydrogen bond N6-H···O8 2.13 Å; hydrogen bond N9-H···O3 1.96 Å	0.00
2	C1-S2-C5-N6 -179°; S2-C5-N6-H18 71°; S2-C5-C7-O8 -52°; C5-C7-N9-C10 170°; C7-N9-C10-C11 -78°	2.28
3	C1-S2-C5-N6 -175°; S2-C5-N6-H18 73°; S2-C5-C7-O8 -52°; C5-C7-N9-C10 -176°; C7-N9-C10-C11 -77°; hydrogen bond O13-H···O8 1.78 Å	3.13
4	C1-S2-C5-N6 -53°; S2-C5-N6-H18 -90°; S2-C5-C7-O8 123°; C5-C7-N9-C10 177°; C7-N9-C10-C11 -180°; hydrogen bond N9-H···O3 2.14 Å	3.59
5	C1-S2-C5-N6 -176°; S2-C5-N6-H18 -48°; S2-C5-C7-O8 -51°; C5-C7-N9-C10 174°; C7-N9-C10-C11 -73°	3.64

CS(=O)(=O)[C@H](N)C(=O)NCC(F)F:

conformer	shape	relative energy (kcal/mol)
1	C1-S2-C5-N6 63°; S2-C5-N6-H18 84°; S2-C5-C7-O8 138°; C5-C7-N9-C10 179°; C7-N9-C10-C11 -72°; hydrogen bond N9-H···O3 1.97 Å	0.00
2	C1-S2-C5-N6 61°; S2-C5-N6-H18 85°; S2-C5-C7-O8 139°; C5-C7-N9-C10 -177°; C7-N9-C10-C11 81°; hydrogen bond N6-H···O8 2.13 Å; hydrogen bond N9-H···O3 1.99 Å	0.72
3	C1-S2-C5-N6 -55°; S2-C5-N6-H18 163°; S2-C5-C7-O8 130°; C5-C7-N9-C10 177°; C7-N9-C10-C11 81°; hydrogen bond N9-H···O4 2.05 Å	1.71
4	C1-S2-C5-N6 -58°; S2-C5-N6-H18 -72°; S2-C5-C7-O8 132°; C5-C7-N9-C10 179°; C7-N9-C10-C11 -82°; hydrogen bond N9-H···O4 2.01 Å	1.78
5	C1-S2-C5-N6 -162°; S2-C5-N6-H18 41°; S2-C5-C7-O8 -76°; C5-C7-N9-C10 -167°; C7-N9-C10-C11 94°; hydrogen bond N6-H···O3 2.27 Å	2.22

CS(=O)(=O)[C@H](N)C(=O)NCCF:

conformer	shape	relative energy (kcal/mol)
1	C1-S2-C5-N6 -177°; S2-C5-N6-H17 -47°; S2-C5-C7-O8 -52°; C5-C7-N9-C10 177°; C7-N9-C10-C11 -83°	0.00
2	C1-S2-C5-N6 -176°; S2-C5-N6-H17 -47°; S2-C5-C7-O8 -50°; C5-C7-N9-C10 -177°; C7-N9-C10-C11 104°	0.03
3	C1-S2-C5-N6 75°; S2-C5-N6-H17 33°; S2-C5-C7-O8 110°; C5-C7-N9-C10 170°; C7-N9-C10-C11 -103°; hydrogen bond N9-H···O3 2.27 Å	0.39
4	C1-S2-C5-N6 -177°; S2-C5-N6-H17 -46°; S2-C5-C7-O8 -52°; C5-C7-N9-C10 180°; C7-N9-C10-C11 -81°	1.50

CS(=O)(=O)[C@H](N)C(=O)NCCO:

conformer	shape	relative energy (kcal/mol)
1	C1-S2-C5-N6 -164°; S2-C5-N6-H17 166°; S2-C5-C7-O8 -79°; C5-C7-N9-C10 -163°; C7-N9-C10-C11 74°; hydrogen bond O12-H···O3 2.05 Å	0.00
2	C1-S2-C5-N6 -178°; S2-C5-N6-H17 73°; S2-C5-C7-O8 -54°; C5-C7-N9-C10 -176°; C7-N9-C10-C11 -70°; hydrogen bond N9-H···N6 2.15 Å; hydrogen bond O12-H···O8 1.88 Å	0.72
3	C1-S2-C5-N6 -178°; S2-C5-N6-H17 71°; S2-C5-C7-O8 -52°; C5-C7-N9-C10 174°; C7-N9-C10-C11 62°; hydrogen bond N9-H···N6 2.14 Å; hydrogen bond O12-H···O8 1.88 Å	0.75
4	C1-S2-C5-N6 -177°; S2-C5-N6-H17 69°; S2-C5-C7-O8 -50°; C5-C7-N9-C10 -175°; C7-N9-C10-C11 101°	1.19
5	C1-S2-C5-N6 -56°; S2-C5-N6-H17 -78°; S2-C5-C7-O8 132°; C5-C7-N9-C10 -177°; C7-N9-C10-C11 -61°; hydrogen bond N9-H···O3 2.02 Å; hydrogen bond O12-H···O8 1.90 Å	1.87